## Enthalpies of homolysis (computed, gas phase, 298.15 K, machine-learned potential, ±0.5 kcal/mol)

### CC(C)(CBr)C1CC1

bond: radicals formed; enthalpy of homolysis (kcal/mol)
- C-Br: [CH2]C(C)(C)C1CC1 + [Br]; 72.5
- C-C: [CH3] + C[C](CBr)C1CC1; 80.4
- C-C: C[C](C)C1CC1 + [CH2]Br; 85.6
- C-C: C[C](C)CBr + [CH]1CC1; 90.6
- C-H: CC(C)([CH]Br)C1CC1 + [H]; 99.3
- C-H: [CH2]C(C)(CBr)C1CC1 + [H]; 101.7
- C-H: CC(C)(CBr)[C]1CC1 + [H]; 105.6
- C-H: CC(C)(CBr)C1[CH]C1 + [H]; 108.3

### CC(C)(CBr)Cc1ccccc1

- C-C: C[C](C)CBr + [CH2]c1ccccc1; 71.5
- C-Br: [CH2]C(C)(C)Cc1ccccc1 + [Br]; 73.1
- C-C: [CH3] + C[C](CBr)Cc1ccccc1; 83.4
- C-C: C[C](C)Cc1ccccc1 + [CH2]Br; 88.5
- C-H: CC(C)([CH]c1ccccc1)CBr + [H]; 92.4
- C-H: CC(C)([CH]Br)Cc1ccccc1 + [H]; 99.4
- C-H: [CH2]C(C)(CBr)Cc1ccccc1 + [H]; 102.9
- C-C: [CH2]C(C)(C)CBr + [c]1ccccc1; 104.0
- C-H: CC(C)(CBr)Cc1[c]cccc1 + [H]; 112.2
- C-H: CC(C)(CBr)Cc1c[c]ccc1 + [H]; 112.5
- C-H: CC(C)(CBr)Cc1cc[c]cc1 + [H]; 112.9

### CC(C)(CBr)S(C)(=O)=O

- C-S: C[C](C)CBr + C[S](=O)=O; 64.0
- C-Br: [CH2]C(C)(C)S(C)(=O)=O + [Br]; 68.7
- C-S: CC(C)(CBr)[S](=O)=O + [CH3]; 69.9
- C-C: [CH3] + C[C](CBr)S(C)(=O)=O; 84.6
- C-C: C[C](C)S(C)(=O)=O + [CH2]Br; 85.8
- C-H: CC(C)([CH]Br)S(C)(=O)=O + [H]; 98.4
- C-H: [CH2]C(C)(CBr)S(C)(=O)=O + [H]; 101.2
- C-H: [CH2]S(=O)(=O)C(C)(C)CBr + [H]; 104.1

### CC(C)(CBr)[N+](=O)[O-]

- C-N: C[C](C)CBr + O=[N+][O-]; 55.2
- C-Br: [CH2]C(C)(C)[N+](=O)[O-] + [Br]; 70.4
- C-C: C[C](C)[N+](=O)[O-] + [CH2]Br; 82.1
- C-C: [CH3] + C[C](CBr)[N+](=O)[O-]; 83.9
- C-H: CC(C)([CH]Br)[N+](=O)[O-] + [H]; 99.2
- C-H: [CH2]C(C)(CBr)[N+](=O)[O-] + [H]; 102.8